# Conformers (computed, gas phase, atoms numbered as in the SMILES, hydrogens last, from a machine-learned potential, ±0.004 eV)

## C1CN[C@@H]2NCO[C@H]3CCNC[C@@]23C1

conformer,shape,ΔE (eV)
1,differs in other angles,0.000
2,differs in other angles,0.091
3,differs in other angles,0.296

## C1CN[C@@H]2NCO[C@H]3CCNC[C@]23C1

conformer,shape,ΔE (eV)
1,differs in other angles,0.000
2,differs in other angles,0.146
3,differs in other angles,0.237

## C1CN[C@@H]2NCS[C@H]2C1

conformer,shape,ΔE (eV)
1,N5 on C4 equatorial; S7 on C8 equatorial,0.000
2,N5 on C4 equatorial; S7 on C8 equatorial,0.123

## C1CN[C@@H]2NCS[C@@H]3CSCN[C@@H]3[C@@H]2C1

conformer,shape,ΔE (eV)
1,hydrogen bond N12-H···N3 2.17 Å,0.000
2,hydrogen bond N12-H···N5 2.14 Å,0.327

## C1CN[C@@H]2NCS[C@@H]3CSCN[C@@H]3[C@H]2C1

conformer,shape,ΔE (eV)
1,N5 on C4 equatorial; C13 on C14 equatorial; S7 on C8 axial; C14 on C13 equatorial,0.000
2,differs in other angles,0.257
3,N5 on C4 equatorial; C13 on C14 equatorial; S7 on C8 axial; C14 on C13 equatorial,0.266
4,differs in other angles,0.315

## C1CN[C@@H]2NCS[C@@H]3CSCN[C@H]3[C@@H]2C1

conformer,shape,ΔE (eV)
1,N5 on C4 axial; C13 on C14 equatorial; S7 on C8 equatorial; C14 on C13 equatorial,0.000
2,differs in other angles,0.108
3,differs in other angles,0.204
4,differs in other angles,0.276